Reaction enthalpies from bond strengths (calculated, isolated molecules, 298.15 K, bond dissociation enthalpies in kJ/mol, ±2 kJ/mol)

CC(=O)CC=CC(=O)CN + chlorine, ClCl → NCC(=O)C=CCCl + acetyl chloride, CC(=O)Cl: ΔH -112.3 kJ/mol
  broken: C-C in CC(=O)CC=CC(=O)CN 274.6, Cl-Cl in chlorine, ClCl 242.0
  formed: C-Cl in NCC(=O)C=CCCl 276.5, C-Cl in acetyl chloride, CC(=O)Cl 352.4